Relaxed molecules: calculated positions (nm); atoms in the order of the SMILES, hydrogens last

# CC(=O)OC(C[N+](=O)[O-])OC(C)=O

atom x y z
C1 0.2218 0.2305 0.1297
C2 0.0877 0.1955 0.0736
O3 -0.0114 0.2634 0.0776
O4 0.0907 0.0734 0.0142
C5 -0.0357 0.0222 -0.0256
C6 -0.0657 0.0709 -0.1653
N7 -0.1954 0.0159 -0.2147
O8 -0.2835 -0.0031 -0.1324
O9 -0.2046 -0.0036 -0.3347
O10 -0.0224 -0.1171 -0.0321
C11 -0.0345 -0.1820 0.0878
C12 -0.0228 -0.3297 0.0681
O13 -0.0517 -0.1243 0.1913
H14 0.2475 0.1593 0.2078
H15 0.2186 0.3309 0.1704
H16 0.2974 0.2234 0.0519
H17 -0.1118 0.0513 0.0460
H18 -0.0763 0.1791 -0.1650
H19 0.0107 0.0396 -0.2356
H20 -0.0971 -0.3627 -0.0041
H21 0.0755 -0.3529 0.0276
H22 -0.0370 -0.3800 0.1630

# CC#CCC(=O)/C=C(\O)SC

atom x y z
C1 -0.2857 -0.1041 -0.3035
C2 -0.2541 -0.1019 -0.1610
C3 -0.2281 -0.0998 -0.0433
C4 -0.1954 -0.0968 0.0989
C5 -0.0604 -0.0376 0.1351
O6 -0.0322 -0.0326 0.2569
C7 0.0283 0.0091 0.0343
C8 0.1493 0.0616 0.0732
O9 0.1850 0.0700 0.1992
S10 0.2626 0.1203 -0.0450
C11 0.3974 0.1738 0.0616
H12 -0.2046 -0.0602 -0.3613
H13 -0.3763 -0.0474 -0.3238
H14 -0.3007 -0.2061 -0.3383
H15 -0.1971 -0.1975 0.1407
H16 -0.2701 -0.0396 0.1543
H17 0.0015 0.0035 -0.0698
H18 0.1056 0.0306 0.2502
H19 0.4368 0.0900 0.1182
H20 0.4738 0.2123 -0.0054
H21 0.3642 0.2521 0.1289

# C[Si](C)(C)/C=C/C=N/C#N

atom x y z
C1 -0.0452 0.1978 -0.1344
Si2 0.0437 0.1257 0.0129
C3 -0.0466 0.1696 0.1701
C4 0.2204 0.1842 0.0193
C5 0.0445 -0.0614 -0.0045
C6 -0.0669 -0.1363 -0.0146
C7 -0.0613 -0.2802 -0.0279
N8 -0.1696 -0.3495 -0.0369
C9 -0.1569 -0.4827 -0.0489
N10 -0.1556 -0.5985 -0.0596
H11 0.0046 0.1708 -0.2276
H12 -0.0486 0.3067 -0.1283
H13 -0.1480 0.1616 -0.1397
H14 -0.0497 0.2778 0.1840
H15 -0.1495 0.1334 0.1675
H16 0.0020 0.1257 0.2572
H17 0.2744 0.1568 -0.0715
H18 0.2733 0.1408 0.1042
H19 0.2251 0.2927 0.0292
H20 0.1391 -0.1154 -0.0070
H21 -0.1663 -0.0929 -0.0133
H22 0.0372 -0.3270 -0.0299